## Effects of one substituent, calculated (isolated molecules, 298.15 K, ±0.03 eV)

### Bond dissociation enthalpy

substituent: molecule, product, bond dissociation enthalpy (eV)
methyl: CC(=O)OC(C)CN(C)C, [CH3] + CC(CN(C)C)O[C]=O, 4.061
4-aminophenyl: CC(=O)OC(CN(C)C)c1ccc(N)cc1, [CH3] + CN(C)CC(O[C]=O)c1ccc(N)cc1, 4.072
phenyl: CC(=O)OC(CN(C)C)c1ccccc1, [CH3] + CN(C)CC(O[C]=O)c1ccccc1, 4.090
4-cyanophenyl: CC(=O)OC(CN(C)C)c1ccc(C#N)cc1, [CH3] + CN(C)CC(O[C]=O)c1ccc(C#N)cc1, 4.119
formyl: CC(=O)OC(C=O)CN(C)C, [CH3] + CN(C)CC(C=O)O[C]=O, 4.137

ethyl: CCCCc1cccc(C(C)(C)C)c1, [CH2]CCC + CC(C)(C)c1c[c]ccc1, 4.444
formyl: CC(C)(C)c1cccc(CCC=O)c1, CC(C)(C)c1c[c]ccc1 + [CH2]CC=O, 4.453
acetyl: CC(=O)CCc1cccc(C(C)(C)C)c1, [CH2]CC(C)=O + CC(C)(C)c1c[c]ccc1, 4.477
acetoxy: CC(=O)OCCc1cccc(C(C)(C)C)c1, [CH2]COC(C)=O + CC(C)(C)c1c[c]ccc1, 4.516
nitro: CC(C)(C)c1cccc(CC[N+](=O)[O-])c1, CC(C)(C)c1c[c]ccc1 + [CH2]C[N+](=O)[O-], 4.534

### Proton affinity

substituent: molecule, product, proton affinity (eV)
formyl: O=Cc1nc(Cc2ccccc2)co1, O=Cc1[nH+]c(Cc2ccccc2)co1, 9.273
carboxy: O=C(O)c1nc(Cc2ccccc2)co1, O=C(O)c1[nH+]c(Cc2ccccc2)co1, 9.339
ethyl: CCc1nc(Cc2ccccc2)co1, CCc1[nH+]c(Cc2ccccc2)co1, 9.760
phenyl: c1ccc(Cc2coc(-c3ccccc3)n2)cc1, c1ccc(Cc2coc(-c3ccccc3)[nH+]2)cc1, 9.803
amino: Nc1nc(Cc2ccccc2)co1, Nc1[nH+]c(Cc2ccccc2)co1, 9.836